# Vibrations (computed, isolated molecules, harmonic)

## CCC(OC)(OC)C(C)C, C8H18O2

Harmonic vibrations (cm^-1): 88, 104, 136, 151, 182, 191, 206, 217, 227, 246, 256, 286, 322, 328, 364, 410, 472, 485, 571, 600, 712, 774, 904, 933, 947, 966, 983, 1016, 1069, 1100, 1122, 1127, 1170, 1183, 1186, 1188, 1211, 1218, 1228, 1278, 1318, 1358, 1383, 1397, 1404, 1419, 1423, 1467, 1476, 1484, 1496, 1501, 1502, 1507, 1510, 1513, 1517, 1521, 1526, 1532, 3021, 3027, 3038, 3041, 3047, 3053, 3057, 3089, 3095, 3097, 3105, 3110, 3127, 3130, 3136, 3136, 3139, 3149
Zero-point energy: 670 kJ/mol
Entropy at 298.15 K (vibrations below 60 cm^-1 counted as 60): 450.1 J/(mol K)
Rotational constants (GHz): 1.462, 1.101, 1.043

## N#Cc1ccc(C(N)=O)c(C(N)=O)c1, C9H7N3O2

Harmonic vibrations (cm^-1): 50, 55, 74, 116, 121, 198, 232, 259, 306, 321, 361, 366, 390, 460, 491, 508, 531, 548, 598, 611, 651, 677, 686, 727, 747, 778, 816, 877, 912, 928, 1004, 1090, 1108, 1139, 1164, 1169, 1226, 1292, 1305, 1386, 1399, 1434, 1528, 1599, 1629, 1643, 1652, 1741, 1749, 2283, 3199, 3209, 3223, 3513, 3599, 3696, 3740
Zero-point energy: 401 kJ/mol
Entropy at 298.15 K (vibrations below 60 cm^-1 counted as 60): 465.4 J/(mol K)
Rotational constants (GHz): 1.070, 0.514, 0.369